**Computed torsional profiles of C=C[C@@H](Cl)N=C=O (gas phase, the rest relaxed at each angle, atoms numbered as in the SMILES, hydrogens last, machine-learned potential, ±0.004 eV)**

C2-C3-N5-C6 angle (degrees),relative energy (eV)
-150,0.010
-120,0.008
-90,0.002
-60,0.001
-30,0.014
0,0.035
30,0.054
60,0.065
90,0.065
120,0.052
150,0.031
180,0.015